Proton affinities, calculated (gas phase, 298.15 K, from a machine-learned potential, ±1.8 kJ/mol)

**Clc1cnn[nH]1**

| ion formed | atom | proton affinity (kJ/mol) |
| --- | --- | --- |
| Clc1c[nH+]n[nH]1 | N | 876.6 |
| Clc1cn[nH+][nH]1 | N | 827.8 |

**Clc1cnncn1**

| ion formed | atom | proton affinity (kJ/mol) |
| --- | --- | --- |
| Clc1cn[nH+]cn1 | N | 858.7 |
| Clc1c[nH+]ncn1 | N | 839.7 |
| Clc1cnnc[nH+]1 | N | 803.8 |